Computed proton affinities (isolated molecules, 298.15 K, machine-learned potential, ±2 kJ/mol):

**SC1Cc2n[nH]nc21**

ion formed	atom	proton affinity (kJ/mol)
SC1Cc2n[nH][nH+]c21	N	846.9
SC1Cc2[nH+][nH]nc21	N	845.5
[SH2+]C1Cc2n[nH]nc21	S	776.1

**SC1SCCCC1C=Nc1ncc[nH]1**

ion formed	atom	proton affinity (kJ/mol)
SC1SCCCC1C=Nc1[nH]cc[nH+]1	N	965.1
SC1SCCCC1C=[NH+]c1ncc[nH]1	N	930.4
SC1[SH+]CCCC1C=Nc1ncc[nH]1	S	852.0

**SCC(Nc1nc(Cl)c(Cl)o1)Oc1ncno1**

ion formed	atom	proton affinity (kJ/mol)
SCC(Nc1[nH+]c(Cl)c(Cl)o1)Oc1ncno1	N	901.1
SCC(Nc1nc(Cl)c(Cl)o1)Oc1[nH+]cno1	N	901.1
SCC(Nc1nc(Cl)c(Cl)o1)Oc1nc[nH+]o1	N	851.0
SCC([NH2+]c1nc(Cl)c(Cl)o1)Oc1ncno1	N	818.6
[SH2+]CC(Nc1nc(Cl)c(Cl)o1)Oc1ncno1	S	754.9

**SCCc1nnsc1Cl**

ion formed	atom	proton affinity (kJ/mol)
SCCc1[nH+]nsc1Cl	N	885.1
SCCc1n[nH+]sc1Cl	N	850.8